**Bond lengths and angles (computed, gas phase, atoms numbered as in the SMILES, hydrogens last)**

O=CC[C@@H](CCc1ccccc1)OC(F)(F)F:

| bond | length (Å) |
| --- | --- |
| O1=C2 | 1.208 |
| C2-C3 | 1.503 |
| C3-C4 | 1.517 |
| C4-C5 | 1.513 |
| C5-C6 | 1.527 |
| C6-C7 | 1.503 |
| C7:C8 | 1.394 |
| C8:C9 | 1.391 |
| C9:C10 | 1.390 |
| C10:C11 | 1.391 |
| C11:C12 | 1.390 |
| C4-O13 | 1.453 |
| O13-C14 | 1.334 |
| C14-F15 | 1.339 |
| C14-F16 | 1.343 |
| C14-F17 | 1.321 |
| C12:C7 | 1.395 |

| angle | value (degrees) |
| --- | --- |
| O1-C2-C3 | 124.2 |
| C2-C3-C4 | 113.2 |
| C3-C4-C5 | 112.9 |
| C3-C4-O13 | 108.2 |
| C5-C4-O13 | 106.8 |
| C4-C5-C6 | 113.1 |
| C5-C6-C7 | 111.3 |
| C6-C7-C8 | 120.8 |
| C6-C7-C12 | 120.5 |
| C8-C7-C12 | 118.6 |
| C7-C8-C9 | 120.8 |
| C8-C9-C10 | 120.1 |
| C9-C10-C11 | 119.6 |
| C10-C11-C12 | 120.1 |

O=CC[C@@H](CCl)C(F)(F)F:

| bond | length (Å) |
| --- | --- |
| O1=C2 | 1.207 |
| C2-C3 | 1.503 |
| C3-C4 | 1.521 |
| C4-C5 | 1.524 |
| C5-Cl6 | 1.786 |
| C4-C7 | 1.515 |
| C7-F8 | 1.338 |
| C7-F9 | 1.334 |
| C7-F10 | 1.341 |

| angle | value (degrees) |
| --- | --- |
| O1-C2-C3 | 124.2 |
| C2-C3-C4 | 113.0 |
| C3-C4-C5 | 113.9 |
| C3-C4-C7 | 110.4 |
| C5-C4-C7 | 112.7 |
| C4-C5-Cl6 | 113.7 |
| C4-C7-F8 | 111.5 |
| C4-C7-F9 | 113.1 |
| C4-C7-F10 | 110.5 |
| F8-C7-F9 | 107.4 |
| F8-C7-F10 | 107.0 |
| F9-C7-F10 | 107.0 |